Heats of reaction (calculated, isolated molecules, 298.15 K, ±0.5 to 1.3 kcal/mol):

reaction: type | ΔH (kcal/mol)
CC(=O)Nc1cccc2cc(C(N)=O)[nH]c12 + O[N+](=O)[O-] → CC(=O)Nc1cccc2c([N+](=O)[O-])c(C(N)=O)[nH]c12 + O: nitration of the aromatic ring with nitric acid | -30.8
CC(=O)Nc1cccc2cc(C(N)=O)[nH]c12 + O → CC(=O)O + NC(=O)c1cc2cccc(N)c2[nH]1: hydrolysis of the C(=O)-N bond | 3.0
CC(=O)Nc1cccc2cc(C(N)=O)[nH]c12 + C → CC + NC(=O)c1cc2cccc(NC=O)c2[nH]1: exchange of groups with methane | 9.0
CC(=O)Nc1cccc2cc(C(N)=O)[nH]c12 + O → CC(=O)Nc1cccc2cc(C(=O)O)[nH]c12 + N: hydrolysis of the C(=O)-N bond | 0.9
CC(=O)Nc1cccc2cc(C(N)=O)[nH]c12 + ClCl → CC(=O)Nc1c(Cl)ccc2cc(C(N)=O)[nH]c12 + Cl: chlorination of the aromatic ring | -30.0
CC(=O)Nc1cccc2cc(C(N)=O)[nH]c12 + ClCl → CC(=O)Nc1cc(Cl)cc2cc(C(N)=O)[nH]c12 + Cl: chlorination of the aromatic ring | -29.0
CC(=O)Nc1cccc2cc(C(N)=O)[nH]c12 + O[N+](=O)[O-] → CC(=O)Nc1cc([N+](=O)[O-])cc2cc(C(N)=O)[nH]c12 + O: nitration of the aromatic ring with nitric acid | -31.9
CC(=O)Nc1cccc2cc(C(N)=O)[nH]c12 + ClCl → NC(=O)c1cc2cccc(NC(=O)CCl)c2[nH]1 + Cl: chlorination of a saturated carbon | -26.8
COC(=O)C[N+](=O)[O-] + C → CC[N+](=O)[O-] + COC=O: exchange of groups with methane | 2.6
COC(=O)C[N+](=O)[O-] + C → COC(C)=O + C[N+](=O)[O-]: exchange of groups with methane | -2.5
COC(=O)C[N+](=O)[O-] + 3 [H][H] → COC(=O)CN + 2 O: reduction of the nitro group with hydrogen | -109.4
COC(=O)C[N+](=O)[O-] + O → CO + O=C(O)C[N+](=O)[O-]: hydrolysis of the C(=O)-O bond | 5.7
COC(=O)C[N+](=O)[O-] + ClCl → O=C(C[N+](=O)[O-])OCCl + Cl: chlorination of a saturated carbon | -26.9
COC(=O)C[N+](=O)[O-] + ClCl → COC(=O)C(Cl)[N+](=O)[O-] + Cl: chlorination of a saturated carbon | -21.2
OC1CCC(O)CC1 → O=C1CCC(O)CC1 + [H][H]: loss of hydrogen from the alcohol | 14.9
OC1CCC(O)CC1 → OC1CC=CCC1 + O: loss of water | 10.6
OC1CCC(O)CC1 + ClCl → OC1CCC(O)(Cl)CC1 + Cl: chlorination of a saturated carbon | -36.6
OC1CCC(O)CC1 + ClCl → OC1CCC(O)C(Cl)C1 + Cl: chlorination of a saturated carbon | -32.7
C=Cc1ccc2ccc(Br)cc2n1 + Cl → ClCCc1ccc2ccc(Br)cc2n1: addition of hydrogen chloride to the C=C bond | -13.4
C=Cc1ccc2ccc(Br)cc2n1 + Cl → C=Cc1ccc2ccc(Cl)cc2n1 + Br: exchange of bromine for chlorine | 1.1
C=Cc1ccc2ccc(Br)cc2n1 + O[N+](=O)[O-] → C=Cc1ccc2cc([N+](=O)[O-])c(Br)cc2n1 + O: nitration of the aromatic ring with nitric acid | -22.8
C=Cc1ccc2ccc(Br)cc2n1 + ClCl → C=Cc1ccc2cc(Cl)c(Br)cc2n1 + Cl: chlorination of the aromatic ring | -26.7
C=Cc1ccc2ccc(Br)cc2n1 + O → OCCc1ccc2ccc(Br)cc2n1: addition of water to the C=C bond | -9.6
C=Cc1ccc2ccc(Br)cc2n1 + BrBr → BrCC(Br)c1ccc2ccc(Br)cc2n1: addition of bromine to the C=C bond | -26.8
C=Cc1ccc2ccc(Br)cc2n1 + O[N+](=O)[O-] → C=Cc1cc([N+](=O)[O-])c2ccc(Br)cc2n1 + O: nitration of the aromatic ring with nitric acid | -24.9
C=Cc1ccc2ccc(Br)cc2n1 + ClCl → C=Cc1nc2cc(Br)ccc2cc1Cl + Cl: chlorination of the aromatic ring | -27.6
O=CC1CCCC(COC2CCNCC2)C1 + O → OC(O)C1CCCC(COC2CCNCC2)C1: hydration of the carbonyl group | -8.1
O=CC1CCCC(COC2CCNCC2)C1 + CN → CN=CC1CCCC(COC2CCNCC2)C1 + O: imine formation with methylamine | -5.9
O=CC1CCCC(COC2CCNCC2)C1 + OO → O=C(O)C1CCCC(COC2CCNCC2)C1 + O: oxidation of the C(=O)-H group with hydrogen peroxide | -89.6
O=CC1CCCC(COC2CCNCC2)C1 + ClCl → O=CC1CCC(Cl)C(COC2CCNCC2)C1 + Cl: chlorination of a saturated carbon | -33.5
O=CC1CCCC(COC2CCNCC2)C1 + C → CC1CCCC(C=O)C1 + COC1CCNCC1: exchange of groups with methane | 4.3
O=CC1CCCC(COC2CCNCC2)C1 + [H][H] → OCC1CCCC(COC2CCNCC2)C1: hydrogenation of the C=O bond | -18.3
O=CC1CCCC(COC2CCNCC2)C1 + ClCl → O=CC1CCCC(C(Cl)OC2CCNCC2)C1 + Cl: chlorination of a saturated carbon | -36.2
CC1CC(S)OC1=O + ClCl → CC1CC(S)(Cl)OC1=O + Cl: chlorination of a saturated carbon | -28.5
CC1CC(S)OC1=O + ClCl → CC1(Cl)CC(S)OC1=O + Cl: chlorination of a saturated carbon | -28.2
COc1c(N=Cn2cnnc2Br)c(F)cc(C(N)=O)c1S(N)(=O)=O + O → COc1c(N=Cn2cnnc2Br)c(F)cc(C(=O)O)c1S(N)(=O)=O + N: hydrolysis of the C(=O)-N bond | 4.9
COc1c(N=Cn2cnnc2Br)c(F)cc(C(N)=O)c1S(N)(=O)=O + [H][H] → COc1c(NCn2cnnc2Br)c(F)cc(C(N)=O)c1S(N)(=O)=O: hydrogenation of the C=N bond | -21.0
COc1c(N=Cn2cnnc2Br)c(F)cc(C(N)=O)c1S(N)(=O)=O + ClCl → COc1c(N=Cn2cnnc2Br)c(F)c(Cl)c(C(N)=O)c1S(N)(=O)=O + Cl: chlorination of the aromatic ring | -23.0
COc1c(N=Cn2cnnc2Br)c(F)cc(C(N)=O)c1S(N)(=O)=O + O[N+](=O)[O-] → COc1c(N=Cn2c(Br)nnc2[N+](=O)[O-])c(F)cc(C(N)=O)c1S(N)(=O)=O + O: nitration of the aromatic ring with nitric acid | -15.5
COc1c(N=Cn2cnnc2Br)c(F)cc(C(N)=O)c1S(N)(=O)=O + O[N+](=O)[O-] → COc1c(N=Cn2cnnc2Br)c(F)c([N+](=O)[O-])c(C(N)=O)c1S(N)(=O)=O + O: nitration of the aromatic ring with nitric acid | -18.4
COc1c(N=Cn2cnnc2Br)c(F)cc(C(N)=O)c1S(N)(=O)=O + C → COc1c(N=Cn2cnnc2Br)c(F)cc(C)c1S(N)(=O)=O + NC=O: exchange of groups with methane | 4.9
COc1c(N=Cn2cnnc2Br)c(F)cc(C(N)=O)c1S(N)(=O)=O + Cl → COc1c(N=Cn2cnnc2Cl)c(F)cc(C(N)=O)c1S(N)(=O)=O + Br: exchange of bromine for chlorine | 3.4
COc1c(N=Cn2cnnc2Br)c(F)cc(C(N)=O)c1S(N)(=O)=O + ClCl → NC(=O)c1cc(F)c(N=Cn2cnnc2Br)c(OCCl)c1S(N)(=O)=O + Cl: chlorination of a saturated carbon | -30.3
CSc1cccc(C(=O)OCC(C)C)c1 + ClCl → CSc1cccc(C(=O)OC(Cl)C(C)C)c1 + Cl: chlorination of a saturated carbon | -30.7
CSc1cccc(C(=O)OCC(C)C)c1 + ClCl → CSc1cc(C(=O)OCC(C)C)ccc1Cl + Cl: chlorination of the aromatic ring | -27.3
CSc1cccc(C(=O)OCC(C)C)c1 + O → CC(C)CO + CSc1cccc(C(=O)O)c1: hydrolysis of the C(=O)-O bond | 5.1
CSc1cccc(C(=O)OCC(C)C)c1 + O[N+](=O)[O-] → CSc1cc(C(=O)OCC(C)C)cc([N+](=O)[O-])c1 + O: nitration of the aromatic ring with nitric acid | -29.6
CSc1cccc(C(=O)OCC(C)C)c1 + OO → CC(C)COC(=O)c1cccc(S(C)=O)c1 + O: oxidation of the sulfur atom with hydrogen peroxide | -50.2
CSc1cccc(C(=O)OCC(C)C)c1 + ClCl → CSc1cccc(C(=O)OCC(C)C)c1Cl + Cl: chlorination of the aromatic ring | -22.1
CSc1cccc(C(=O)OCC(C)C)c1 + O[N+](=O)[O-] → CSc1cccc(C(=O)OCC(C)C)c1[N+](=O)[O-] + O: nitration of the aromatic ring with nitric acid | -22.3
CSc1cccc(C(=O)OCC(C)C)c1 + C → CCC + CCOC(=O)c1cccc(SC)c1: exchange of groups with methane | 4.5
c1nnnc2c1CC1CCCCCC1C2 + ClCl → ClC12CCCCCC1Cc1nnncc1C2 + Cl: chlorination of a saturated carbon | -32.2
c1nnnc2c1CC1CCCCCC1C2 + O[N+](=O)[O-] → O=[N+]([O-])c1nnnc2c1CC1CCCCCC1C2 + O: nitration of the aromatic ring with nitric acid | -24.5
c1nnnc2c1CC1CCCCCC1C2 + ClCl → Clc1nnnc2c1CC1CCCCCC1C2 + Cl: chlorination of the aromatic ring | -30.5
c1nnnc2c1CC1CCCCCC1C2 + ClCl → ClC12CCCCCC1Cc1cnnnc1C2 + Cl: chlorination of a saturated carbon | -32.9
CS(=O)(=O)CC=NCS + ClCl → CS(=O)(=O)C(Cl)C=NCS + Cl: chlorination of a saturated carbon | -22.7
CS(=O)(=O)CC=NCS + C → C=NCS + CCS(C)(=O)=O: exchange of groups with methane | 8.0
CS(=O)(=O)CC=NCS + ClCl → O=S(=O)(CCl)CC=NCS + Cl: chlorination of a saturated carbon | -22.9
CS(=O)(=O)CC=NCS + C → CC=NCS + CS(C)(=O)=O: exchange of groups with methane | 2.5
CS(=O)(=O)CC=NCS + [H][H] → CS(=O)(=O)CCNCS: hydrogenation of the C=N bond | -20.9
CP(C)c1cccc(C=C[Si](C)(C)C)c1 + C=CC=C → CP(C)c1cccc(C2CC=CCC2[Si](C)(C)C)c1: Diels-Alder reaction with 1,3-butadiene | -35.3
CP(C)c1cccc(C=C[Si](C)(C)C)c1 + ClCl → CP(C)c1cccc(C=C[Si](C)(C)C)c1Cl + Cl: chlorination of the aromatic ring | -28.5
CP(C)c1cccc(C=C[Si](C)(C)C)c1 + Br → CP(C)c1cccc(CC(Br)[Si](C)(C)C)c1: addition of hydrogen bromide to the C=C bond | -14.8
CP(C)c1cccc(C=C[Si](C)(C)C)c1 + ClCl → CP(CCl)c1cccc(C=C[Si](C)(C)C)c1 + Cl: chlorination of a saturated carbon | -26.1
CP(C)c1cccc(C=C[Si](C)(C)C)c1 + ClCl → CP(C)c1cccc(C=C[Si](C)(C)CCl)c1 + Cl: chlorination of a saturated carbon | -25.7
CP(C)c1cccc(C=C[Si](C)(C)C)c1 + BrBr → CP(C)c1cccc(C(Br)C(Br)[Si](C)(C)C)c1: addition of bromine to the C=C bond | -26.0
CP(C)c1cccc(C=C[Si](C)(C)C)c1 + O[N+](=O)[O-] → CP(C)c1cc(C=C[Si](C)(C)C)cc([N+](=O)[O-])c1 + O: nitration of the aromatic ring with nitric acid | -30.9
CP(C)c1cccc(C=C[Si](C)(C)C)c1 + ClCl → CP(C)c1cc(Cl)cc(C=C[Si](C)(C)C)c1 + Cl: chlorination of the aromatic ring | -29.7
COCOC(=S)CC1CCC1 + C → CC1CCC1 + COCOC(C)=S: exchange of groups with methane | 3.3
COCOC(=S)CC1CCC1 + ClCl → COCOC(=S)CC1(Cl)CCC1 + Cl: chlorination of a saturated carbon | -32.2
COCOC(=S)CC1CCC1 + [H][H] → CCCCCC(=S)OCOC: opening of the four-membered ring with hydrogen | -33.7
COCOC(=S)CC1CCC1 + ClCl → COCOC(=S)CC1CCC1Cl + Cl: chlorination of a saturated carbon | -32.4
COCOC(=S)CC1CCC1 + [H][H] → CCC(C)CC(=S)OCOC: opening of the four-membered ring with hydrogen | -34.9
COCOC(=S)CC1CCC1 + C → CCC1CCC1 + COCOC=S: exchange of groups with methane | 9.6